## Bond lengths and angles (computed, isolated molecules, atoms numbered as in the SMILES, hydrogens last)

### CC(C)(C)/C=C/CBr

{"bond": "C1-C2", "length_angstrom": 1.524}
{"bond": "C2-C3", "length_angstrom": 1.532}
{"bond": "C2-C4", "length_angstrom": 1.532}
{"bond": "C2-C5", "length_angstrom": 1.505}
{"bond": "C5=C6", "length_angstrom": 1.334}
{"bond": "C6-C7", "length_angstrom": 1.482}
{"bond": "C7-Br8", "length_angstrom": 1.964}

{"angle": "C1-C2-C3", "value_degrees": 109.5}
{"angle": "C1-C2-C4", "value_degrees": 109.4}
{"angle": "C1-C2-C5", "value_degrees": 112.4}
{"angle": "C3-C2-C4", "value_degrees": 109.0}
{"angle": "C3-C2-C5", "value_degrees": 108.4}
{"angle": "C4-C2-C5", "value_degrees": 108.0}
{"angle": "C2-C5-C6", "value_degrees": 127.1}
{"angle": "C5-C6-C7", "value_degrees": 122.5}
{"angle": "C6-C7-Br8", "value_degrees": 110.6}

### NC(=O)[C@]12CCN[C@@H]1CC[C@H]2CCc1ccccc1C=O

{"bond": "N1-C2", "length_angstrom": 1.352}
{"bond": "C2=O3", "length_angstrom": 1.221}
{"bond": "C2-C4", "length_angstrom": 1.546}
{"bond": "C4-C5", "length_angstrom": 1.537}
{"bond": "C5-C6", "length_angstrom": 1.555}
{"bond": "C6-N7", "length_angstrom": 1.495}
{"bond": "N7-C8", "length_angstrom": 1.457}
{"bond": "C8-C9", "length_angstrom": 1.512}
{"bond": "C9-C10", "length_angstrom": 1.552}
{"bond": "C10-C11", "length_angstrom": 1.570}
{"bond": "C11-C12", "length_angstrom": 1.526}
{"bond": "C12-C13", "length_angstrom": 1.533}
{"bond": "C13-C14", "length_angstrom": 1.505}
{"bond": "C14:C15", "length_angstrom": 1.395}
{"bond": "C15:C16", "length_angstrom": 1.391}
{"bond": "C16:C17", "length_angstrom": 1.390}
{"bond": "C17:C18", "length_angstrom": 1.386}
{"bond": "C18:C19", "length_angstrom": 1.399}
{"bond": "C19-C20", "length_angstrom": 1.476}
{"bond": "C20=O21", "length_angstrom": 1.212}
{"bond": "C8-C4", "length_angstrom": 1.524}
{"bond": "C19:C14", "length_angstrom": 1.409}
{"bond": "C11-C4", "length_angstrom": 1.541}

{"angle": "N1-C2-O3", "value_degrees": 122.0}
{"angle": "N1-C2-C4", "value_degrees": 117.1}
{"angle": "O3-C2-C4", "value_degrees": 120.8}
{"angle": "C2-C4-C5", "value_degrees": 107.9}
{"angle": "C2-C4-C8", "value_degrees": 115.3}
{"angle": "C2-C4-C11", "value_degrees": 107.4}
{"angle": "C5-C4-C8", "value_degrees": 99.5}
{"angle": "C5-C4-C11", "value_degrees": 125.6}
{"angle": "C8-C4-C11", "value_degrees": 101.2}
{"angle": "C4-C5-C6", "value_degrees": 103.4}
{"angle": "C5-C6-N7", "value_degrees": 106.5}
{"angle": "C6-N7-C8", "value_degrees": 104.0}
{"angle": "N7-C8-C9", "value_degrees": 125.2}
{"angle": "N7-C8-C4", "value_degrees": 104.3}